## Computed electron affinities of radicals (isolated molecules, 298.15 K, ±0.6 kcal/mol)

radical                            anion                               electron affinity (kcal/mol)
CS(=O)(=O)[CH]NC(=O)c1cccc(CO)c1   CS(=O)(=O)[CH-]NC(=O)c1cccc(CO)c1   49.4
[CH2]S(=O)(=O)CNC(=O)c1cccc(CO)c1  [CH2-]S(=O)(=O)CNC(=O)c1cccc(CO)c1  60.7
CS(=O)(=O)CNC(=O)c1cccc(C[O])c1    CS(=O)(=O)CNC(=O)c1cccc(C[O-])c1    61.9
[CH2]C(=O)Oc1ccnc(Br)n1            [CH2-]C(=O)Oc1ccnc(Br)n1            65.9
C=C(C)C(=O)[CH]C=O                 C=C(C)C(=O)[CH-]C=O                 66.9
CS(=O)(=O)C[N]C(=O)c1cccc(CO)c1    CS(=O)(=O)C[N-]C(=O)c1cccc(CO)c1    88.4